## Calculated bond dissociation enthalpy by substituent (isolated molecules, 298.15 K, machine-learned potential, ±0.5 kcal/mol)

substituent: molecule, product, bond dissociation enthalpy (kcal/mol)
- trifluoromethyl: OC(CBr)CC(F)(F)F, OC([CH]C(F)(F)F)CBr + [H], 102.9
- cyano: N#CCC(O)CBr, N#C[CH]C(O)CBr + [H], 94.7
- bromo: OC(CBr)CBr, OC([CH]Br)CBr + [H], 100.2
- acetoxy: CC(=O)OCC(O)CBr, CC(=O)O[CH]C(O)CBr + [H], 100.4
- isopropyl: CC(C)CC(O)CBr, CC(C)[CH]C(O)CBr + [H], 99.7
- acetamido: CC(=O)NCC(O)CBr, CC(=O)N[CH]C(O)CBr + [H], 95.9
- ethynyl: C#CCC(O)CBr, C#C[CH]C(O)CBr + [H], 90.3
- formyl: O=CCC(O)CBr, O=C[CH]C(O)CBr + [H], 93.4
- vinyl: C=CCC(O)CBr, C=C[CH]C(O)CBr + [H], 86.5
- methylsulfonyl: CS(=O)(=O)CC(O)CBr, CS(=O)(=O)[CH]C(O)CBr + [H], 102.4
- dimethylphosphoryl: CP(C)(=O)CC(O)CBr, CP(C)(=O)[CH]C(O)CBr + [H], 100.0
- methoxy: COCC(O)CBr, CO[CH]C(O)CBr + [H], 96.9